## Tautomers (computed, gas phase, 298.15 K, machine-learned potential, ±0.5 kcal/mol)

tautomer A: tautomer B, ΔH (A to B) (kcal/mol), ΔG (A to B) (kcal/mol), B at equilibrium (%)
S=C1CSC=C1C1CC1: Sc1cscc1C1CC1, -8.9, -9.1, >99
S=C1CSCC1=S: Sc1cscc1S, -21.7, -22.0, >99
S=C1CSC=C1S: Sc1cscc1S, -7.2, -7.5, >99
C#Cc1c(Br)cccc1C(=C)O: C#Cc1c(Br)cccc1C(C)=O, -10.6, -10.9, >99
C#Cc1cccc(C(C)(C)C)c1C(=C)O: C#Cc1cccc(C(C)(C)C)c1C(C)=O, -12.5, -12.6, >99
C#CC1C=CC=C(C=O)C1=N: C#Cc1cccc(C=O)c1N, -39.4, -38.8, >99
C#CC1=CC=CC(C=O)C1=N: C#Cc1cccc(C=O)c1N, -36.7, -36.1, >99
C#CC1C=CC=C(CN)C1=S: C#Cc1cccc(CN)c1S, -32.2, -32.1, >99
C#Cc1cccc(NC(=C)O)c1N: C#Cc1cccc(NC(C)=O)c1N, -24.1, -25.0, >99
C#Cc1cccc(N=C(C)O)c1N: C#Cc1cccc(NC(C)=O)c1N, -9.1, -9.3, >99